Conformers (calculated, isolated molecules, atoms numbered as in the SMILES, hydrogens last, machine-learned potential, ±0.004 eV):

C#C[C@H]1CC[C@@H](Cl)C[C@@H]1Cl

conformer,shape,relative energy (eV)
1,C2 on C3 axial; Cl7 on C6 equatorial; Cl10 on C9 axial,0.000
2,C2 on C3 equatorial; Cl7 on C6 axial; Cl10 on C9 equatorial,0.040
3,differs in other angles,0.302
4,differs in other angles,0.306

C#C[C@H]1CC[C@H](N(C)C)C[C@H]1OC(C)=O

conformer,shape,relative energy (eV)
1,C5-C6-N7-C8 -179°; C10-C11-O12-C13 -162°; C11-O12-C13-C14 -177°; C2 on C3 axial; N7 on C6 axial; O12 on C11 equatorial,0.000
2,C5-C6-N7-C8 161°; C10-C11-O12-C13 -85°; C11-O12-C13-C14 -179°; C2 on C3 equatorial; N7 on C6 equatorial; O12 on C11 axial,0.040
3,C5-C6-N7-C8 -54°; C10-C11-O12-C13 -115°; C11-O12-C13-C14 -175°; C2 on C3 equatorial; N7 on C6 equatorial; O12 on C11 axial,0.058
4,C5-C6-N7-C8 72°; C10-C11-O12-C13 -122°; C11-O12-C13-C14 -177°; C2 on C3 equatorial; N7 on C6 equatorial; O12 on C11 axial,0.061
5,C5-C6-N7-C8 72°; C10-C11-O12-C13 -160°; C11-O12-C13-C14 -177°; C2 on C3 axial; N7 on C6 axial; O12 on C11 equatorial,0.198

C#C[C@H]1CC[C@H](N(C)C)C[C@@H]1OC(C)=O

conformer,shape,relative energy (eV)
1,C5-C6-N7-C8 -72°; C10-C11-O12-C13 85°; C11-O12-C13-C14 179°; C2 on C3 equatorial; N7 on C6 equatorial; O12 on C11 equatorial,0.000
2,C5-C6-N7-C8 -72°; C10-C11-O12-C13 87°; C11-O12-C13-C14 180°; C2 on C3 equatorial; N7 on C6 equatorial; O12 on C11 equatorial,0.002
3,C5-C6-N7-C8 -180°; C10-C11-O12-C13 85°; C11-O12-C13-C14 179°; C2 on C3 equatorial; N7 on C6 equatorial; O12 on C11 equatorial,0.006
4,C5-C6-N7-C8 -70°; C10-C11-O12-C13 -67°; C11-O12-C13-C14 -178°; C2 on C3 equatorial; N7 on C6 equatorial; O12 on C11 equatorial,0.091